Calculated bond dissociation enthalpies (isolated molecules, 298.15 K, ±0.5 kcal/mol)

COc1ccc(CC=N)cc1:

| bond | radicals formed | bond dissociation enthalpy (kcal/mol) |
| --- | --- | --- |
| C-O | [CH3] + N=CCc1ccc([O])cc1 | 64.5 |
| C-O | C[O] + N=CCc1cc[c]cc1 | 102.0 |
| C-C | COc1cc[c]cc1 + [CH2]C=N | 93.4 |
| C-C | [CH2]c1ccc(OC)cc1 + [CH]=N | 76.8 |
| C-H | [CH2]Oc1ccc(CC=N)cc1 + [H] | 97.7 |
| C-H | COc1[c]cc(CC=N)cc1 + [H] | 112.6 |
| C-H | COc1c[c]c(CC=N)cc1 + [H] | 112.5 |
| C-H | COc1ccc([CH]C=N)cc1 + [H] | 81.0 |
| C-H | COc1ccc(C[C]=N)cc1 + [H] | 96.6 |
| N-H | COc1ccc(CC=[N])cc1 + [H] | 90.0 |

CP(C)C(=N)CCl:

| bond | radicals formed | bond dissociation enthalpy (kcal/mol) |
| --- | --- | --- |
| C-P | [CH3] + C[P]C(=N)CCl | 72.1 |
| C-P | C[P]C + N=[C]CCl | 71.1 |
| C-C | CP(C)[C]=N + [CH2]Cl | 80.0 |
| C-Cl | [CH2]C(=N)P(C)C + [Cl] | 74.1 |
| C-H | [CH2]P(C)C(=N)CCl + [H] | 96.1 |
| N-H | CP(C)C(=[N])CCl + [H] | 87.3 |
| C-H | CP(C)C(=N)[CH]Cl + [H] | 87.1 |

CP(C)C(=N)CF:

| bond | radicals formed | bond dissociation enthalpy (kcal/mol) |
| --- | --- | --- |
| C-P | [CH3] + C[P]C(=N)CF | 71.7 |
| C-P | C[P]C + N=[C]CF | 70.9 |
| C-C | CP(C)[C]=N + [CH2]F | 83.9 |
| C-F | [CH2]C(=N)P(C)C + [F] | 102.8 |
| C-H | [CH2]P(C)C(=N)CF + [H] | 97.4 |
| N-H | CP(C)C(=[N])CF + [H] | 88.4 |
| C-H | CP(C)C(=N)[CH]F + [H] | 88.7 |

CP(C)C(=N)Cc1ccncc1:

| bond | radicals formed | bond dissociation enthalpy (kcal/mol) |
| --- | --- | --- |
| C-P | [CH3] + C[P]C(=N)Cc1ccncc1 | 71.7 |
| C-P | C[P]C + N=[C]Cc1ccncc1 | 70.0 |
| C-C | CP(C)[C]=N + [CH2]c1ccncc1 | 71.7 |
| C-C | [CH2]C(=N)P(C)C + [c]1ccncc1 | 93.8 |
| C-H | [CH2]P(C)C(=N)Cc1ccncc1 + [H] | 98.3 |
| N-H | CP(C)C(=[N])Cc1ccncc1 + [H] | 85.9 |
| C-H | CP(C)C(=N)[CH]c1ccncc1 + [H] | 84.8 |
| C-H | CP(C)C(=N)Cc1[c]cncc1 + [H] | 113.1 |
| C-H | CP(C)C(=N)Cc1c[c]ncc1 + [H] | 107.1 |